Electron affinities of radicals, calculated (isolated molecules, 298.15 K, machine-learned potential, ±0.4 kcal/mol):

{"radical": "[O]C1C=CC1", "anion": "[O-]C1C=CC1", "electron_affinity_kcal_per_mol": 46.4}